Reaction enthalpies from bond strengths (computed, gas phase, 298.15 K, bond dissociation enthalpies in kcal/mol, ±0.5 kcal/mol)

CCc1cn(C)cn1 + chlorine, ClCl → CC(Cl)c1cn(C)cn1 + hydrogen chloride, Cl; broken C-H in CCc1cn(C)cn1 88.4, Cl-Cl in chlorine, ClCl 57.8; formed C-Cl in CC(Cl)c1cn(C)cn1 74.2, H-Cl in hydrogen chloride, Cl 103.0; ΔH 146.2 - 177.2 = -31.0 kcal/mol